Distorted molecules: calculated positions (Å), displacements from the relaxed shape (Å), forces (kcal/mol/Å, ±0.2) and work on the way back, half of force times distance (kcal/mol); atoms in the order of the SMILES, hydrogens last

N#Cc1ccc([C@@H]2O[C@H]2[SiH3])cc1:

21
positions, displacements, forces, work
N 0.457 -4.675 2.752 -0.005 0.120 0.026 -18.5 -399.8 317.4 19.8
C 0.494 -3.883 2.092 0.042 -0.098 -0.067 21.6 477.9 -339.4 11.6
C 0.524 -2.434 1.377 0.084 0.100 -0.081 -111.4 -92.3 243.2 19.1
C 0.964 -2.383 0.173 0.018 0.078 0.013 94.8 -290.7 5.8 10.4
C 0.745 -1.377 -0.446 -0.196 -0.132 0.063 27.0 344.3 -248.4 33.2
C 0.322 -0.049 0.211 -0.108 0.055 0.106 81.9 -66.5 -187.6 16.2
C 0.383 1.235 -0.713 -0.030 0.053 -0.078 -6.2 -11.3 60.7 2.6
O 0.291 2.525 0.337 0.038 0.164 0.197 -25.6 -65.6 -102.0 15.9
C -0.892 1.927 -0.814 -0.061 -0.048 -0.070 91.0 68.5 -18.0 3.8
Si -1.144 3.247 -2.192 -0.034 0.112 -0.008 110.7 -131.0 -55.0 9.0
C 0.088 -0.265 1.460 0.157 -0.083 0.056 -128.4 237.4 80.2 17.7
C -0.209 -1.348 2.108 -0.143 0.043 0.027 60.5 -151.7 72.9 6.6
H 1.405 -3.414 -0.244 0.063 -0.065 0.067 -18.9 61.7 14.4 2.1
H 1.398 -1.238 -1.662 0.057 -0.053 -0.150 -57.8 -9.1 81.3 7.5
H 1.088 1.175 -1.661 -0.052 -0.093 -0.224 -26.5 10.5 56.9 6.2
H -1.669 1.651 -0.230 0.011 0.090 -0.024 -52.7 -28.6 38.6 2.0
H -1.693 4.195 -1.569 0.042 -0.188 0.142 -64.1 118.5 61.1 8.1
H -1.950 2.563 -3.201 0.043 0.075 -0.028 -7.2 3.9 -6.5 -0.1
H 0.324 3.467 -2.792 0.117 0.048 -0.009 -39.5 0.5 15.3 2.4
H -0.579 0.884 1.877 -0.141 0.170 -0.005 56.3 -71.1 -11.5 10.0
H -0.497 -1.381 3.289 -0.052 0.078 0.199 13.1 -5.4 -79.5 8.5

Sum of the work: 212.7 kcal/mol. Energy above the relaxed shape: 235.3 kcal/mol

Cc1ccc(CCN)cc1:

23
positions, displacements, forces, work
C -2.542 -0.615 2.558 0.000 0.000 0.000 -0.6 0.4 -1.0 0.0
C -1.584 -0.194 1.479 0.000 0.000 0.000 2.1 1.2 0.0 0.0
C -0.383 0.439 1.791 0.000 0.000 0.000 -0.2 -0.1 0.7 0.0
C 0.489 0.858 0.792 0.000 0.000 0.000 -2.4 -1.1 0.8 0.0
C 0.186 0.658 -0.554 0.000 0.000 0.000 0.0 -0.4 -10.4 0.0
C 1.150 1.054 -1.639 0.000 0.000 0.000 0.6 -0.2 -0.1 0.0
C 1.977 -0.133 -2.125 0.000 0.000 0.000 -0.2 0.1 -0.1 0.0
N 2.815 -0.638 -1.042 0.000 0.000 0.000 0.6 0.2 0.2 0.0
C -1.016 0.022 -0.867 0.000 0.000 0.000 -22.3 -14.3 -86.4 0.0
C -1.886 -0.397 0.132 0.000 0.000 0.000 -3.9 -2.4 -7.7 0.0
H -3.108 -1.495 2.257 0.000 0.000 0.000 0.0 0.1 0.0 0.0
H -3.257 0.180 2.774 0.000 0.000 0.000 0.3 -0.4 -0.1 0.0
H -2.015 -0.846 3.481 0.000 0.000 0.000 0.2 0.0 0.2 0.0
H -0.125 0.604 2.830 0.000 0.000 0.000 0.1 0.0 -0.1 0.0
H 1.420 1.343 1.058 0.000 0.000 0.000 0.2 0.0 -0.6 0.0
H 1.828 1.822 -1.269 0.000 0.000 0.000 0.4 0.3 0.2 0.0
H 0.599 1.468 -2.486 0.000 0.000 0.000 -0.3 -0.2 0.4 0.0
H 1.297 -0.887 -2.539 0.000 0.000 0.000 -0.1 0.0 -0.1 0.0
H 2.632 0.195 -2.933 0.000 0.000 0.000 -0.1 0.1 0.2 0.0
H 3.377 -1.414 -1.365 0.000 0.000 0.000 0.0 0.0 0.0 0.0
H 2.233 -0.992 -0.293 0.000 0.000 0.000 -0.3 -0.1 0.0 0.0
H -1.350 -0.197 -2.217 -0.077 -0.050 -0.311 26.0 17.0 103.3 17.5
H -2.813 -0.887 -0.137 0.000 0.000 0.000 0.1 0.1 0.3 0.0

Sum of the work: 17.5 kcal/mol. Energy above the relaxed shape: 23.7 kcal/mol

COCCC[C@@H](Br)CN:

23
positions, displacements, forces, work
C 2.854 2.088 0.002 0.000 0.000 0.000 -0.4 0.1 0.2 0.0
O 1.712 1.284 0.186 0.000 0.000 0.000 0.6 -0.2 -0.1 0.0
C 1.829 0.057 -0.505 0.000 0.000 0.000 -0.8 -0.3 0.5 0.0
C 0.571 -0.749 -0.276 0.000 0.000 0.000 0.4 0.3 0.0 0.0
C -0.661 -0.045 -0.827 0.000 0.000 0.000 0.6 -0.1 -0.4 0.0
C -1.970 -0.785 -0.622 0.000 0.000 0.000 2.5 -2.7 1.3 0.0
Br -1.986 -2.442 -1.678 0.000 0.000 0.000 -0.2 0.3 0.1 0.0
C -2.273 -1.153 0.821 0.000 0.000 0.000 34.6 -31.8 17.9 0.0
N -2.328 0.069 1.618 0.000 0.000 0.000 0.8 -3.0 -0.7 0.0
H 3.752 1.591 0.382 0.000 0.000 0.000 0.2 -0.1 0.0 0.0
H 3.005 2.321 -1.056 0.000 0.000 0.000 0.0 0.1 0.1 0.0
H 2.695 3.010 0.553 0.000 0.000 0.000 0.0 0.1 0.0 0.0
H 1.973 0.246 -1.576 0.000 0.000 0.000 0.1 0.3 -0.5 0.0
H 2.707 -0.491 -0.142 0.000 0.000 0.000 0.0 0.1 -0.1 0.0
H 0.469 -0.925 0.797 0.000 0.000 0.000 0.1 0.2 -0.2 0.0
H 0.688 -1.724 -0.752 0.000 0.000 0.000 -0.1 -0.2 0.0 0.0
H -0.765 0.931 -0.350 0.000 0.000 0.000 0.0 0.3 0.2 0.0
H -0.527 0.142 -1.894 0.000 0.000 0.000 -0.1 0.0 0.1 0.0
H -2.792 -0.204 -1.028 0.000 0.000 0.000 -0.5 0.1 0.3 0.0
H -1.466 -1.960 1.205 0.073 -0.073 0.035 -39.5 37.8 -19.2 3.2
H -3.249 -1.632 0.859 0.000 0.000 0.000 1.7 -1.5 1.0 0.0
H -2.768 -0.115 2.508 0.000 0.000 0.000 0.1 0.0 -0.1 0.0
H -1.398 0.416 1.814 0.000 0.000 0.000 -0.1 0.3 -0.5 0.0

Sum of the work: 3.2 kcal/mol. Energy above the relaxed shape: 3.5 kcal/mol

C=C/C=N/OC(=O)CSC:

19
positions, displacements, forces, work
C 0.306 0.541 -4.300 0.000 -0.001 -0.023 -83.4 102.5 142.2 1.7
C 0.134 -0.074 -3.096 -0.029 0.012 0.009 39.1 -36.5 -49.1 1.0
C -0.421 0.605 -2.007 0.009 0.036 -0.050 1.2 -130.9 114.3 5.2
N -0.577 -0.096 -0.831 -0.036 -0.014 0.031 22.3 34.4 -96.4 2.1
O -1.165 0.737 0.081 -0.013 -0.011 -0.021 -3.5 -16.6 17.7 0.1
C -1.213 0.150 1.354 -0.012 -0.057 -0.003 26.7 36.1 -34.5 1.1
O -1.675 0.868 2.163 0.054 0.010 -0.052 -26.8 14.9 43.0 1.8
C -0.522 -1.123 1.628 0.016 -0.003 0.030 -9.4 -31.1 -7.4 0.1
S 1.303 -0.938 1.792 0.058 -0.051 0.004 -32.1 12.5 20.4 1.2
C 1.227 -0.003 3.391 -0.021 0.007 0.029 8.1 -68.2 -11.5 0.5
H 0.740 0.076 -5.004 -0.010 0.028 0.124 68.4 -69.3 -122.5 8.9
H -0.022 1.637 -4.379 -0.003 0.071 0.025 13.0 -42.4 -5.0 1.6
H 0.550 -1.152 -2.993 0.062 -0.044 -0.023 -23.9 46.2 3.8 1.8
H -0.796 1.526 -1.971 -0.026 -0.072 0.060 -27.5 87.9 -11.3 3.1
H -0.685 -1.785 0.759 -0.012 0.016 -0.006 2.9 0.6 16.4 0.1
H -1.033 -1.485 2.560 -0.076 0.051 0.049 20.6 -0.8 -18.5 1.3
H 0.678 0.851 3.300 -0.012 -0.069 0.007 -33.1 53.5 -12.1 1.7
H 2.243 0.236 3.556 -0.045 0.027 -0.035 22.7 3.6 16.6 0.8
H 0.747 -0.627 4.164 -0.083 0.007 0.014 14.6 3.5 -6.0 0.6

Sum of the work: 34.7 kcal/mol. Energy above the relaxed shape: 34.2 kcal/mol